Bond strengths, calculated (gas phase, 298.15 K, some bonds left out, machine-learned potential, ±0.02 eV)

CS(=O)(=O)C(O)C(=O)OCS

| bond | radicals formed | bond dissociation enthalpy (eV) |
| --- | --- | --- |
| C-H | [CH2]S(=O)(=O)C(O)C(=O)OCS + [H] (hydrogen atom) | 4.544 |
| C-O | CS(=O)(=O)C(O)[C]=O + [O]CS | 4.412 |
| C-H | CS(=O)(=O)C(O)C(=O)O[CH]S + [H] (hydrogen atom) | 4.264 |
| C-O | CS(=O)(=O)[CH]C(=O)OCS + [OH] (hydroxyl radical) | 4.058 |
| C-H | CS(=O)(=O)[C](O)C(=O)OCS + [H] (hydrogen atom) | 3.839 |
| S-H | CS(=O)(=O)C(O)C(=O)OC[S] + [H] (hydrogen atom) | 3.809 |
| C-O | CS(=O)(=O)C(O)C([O])=O + [CH2]S | 3.801 |
| C-C | CS(=O)(=O)[CH]O + O=[C]OCS | 3.666 |
| C-S | [CH2]OC(=O)C(O)S(C)(=O)=O + [SH] (sulfanyl radical) | 3.265 |
| C-S | [CH3] (methyl radical) + O=C(OCS)C(O)[S](=O)=O | 3.098 |
| C-S | C[S](=O)=O + O=C([CH]O)OCS | 2.281 |

CS(=O)(=O)COC(=O)C(O)Br

| bond | radicals formed | bond dissociation enthalpy (eV) |
| --- | --- | --- |
| O-H | CS(=O)(=O)COC(=O)C([O])Br + [H] (hydrogen atom) | 4.799 |
| C-H | [CH2]S(=O)(=O)COC(=O)C(O)Br + [H] (hydrogen atom) | 4.530 |
| C-H | CS(=O)(=O)[CH]OC(=O)C(O)Br + [H] (hydrogen atom) | 4.378 |
| C-O | CS(=O)(=O)C[O] + O=[C]C(O)Br | 4.347 |
| C-O | CS(=O)(=O)COC(=O)[CH]Br + [OH] (hydroxyl radical) | 3.923 |
| C-C | CS(=O)(=O)CO[C]=O + O[CH]Br | 3.849 |
| C-H | CS(=O)(=O)COC(=O)[C](O)Br + [H] (hydrogen atom) | 3.786 |
| C-S | [CH3] (methyl radical) + O=C(OC[S](=O)=O)C(O)Br | 3.127 |
| C-S | C[S](=O)=O + [CH2]OC(=O)C(O)Br | 2.864 |
| C-Br | CS(=O)(=O)COC(=O)[CH]O + [Br] (bromine atom) | 2.345 |

CS(=O)(=O)COC(=O)C(O)C#N

| bond | radicals formed | bond dissociation enthalpy (eV) |
| --- | --- | --- |
| O-H | CS(=O)(=O)COC(=O)C([O])C#N + [H] (hydrogen atom) | 4.886 |
| C-H | [CH2]S(=O)(=O)COC(=O)C(O)C#N + [H] (hydrogen atom) | 4.582 |
| C-H | CS(=O)(=O)[CH]OC(=O)C(O)C#N + [H] (hydrogen atom) | 4.443 |
| C-O | CS(=O)(=O)C[O] + N#CC(O)[C]=O | 4.405 |
| C-C | CS(=O)(=O)COC(=O)[CH]O + [C]#N | 4.228 |
| C-O | [CH2]S(C)(=O)=O + N#CC(O)C([O])=O | 3.989 |
| C-O | CS(=O)(=O)COC(=O)[CH]C#N + [OH] (hydroxyl radical) | 3.598 |
| C-H | CS(=O)(=O)COC(=O)[C](O)C#N + [H] (hydrogen atom) | 3.413 |
| C-C | CS(=O)(=O)CO[C]=O + N#C[CH]O | 3.390 |
| C-S | [CH3] (methyl radical) + N#CC(O)C(=O)OC[S](=O)=O | 3.197 |
| C-S | C[S](=O)=O + [CH2]OC(=O)C(O)C#N | 2.907 |